Heats of reaction (computed, isolated molecules, 298.15 K, ±0.4 to 0.9 kcal/mol)

| reaction | heat of reaction (kcal/mol) | Gibbs energy of reaction (kcal/mol) |
| --- | --- | --- |
| C=CC(=C)[SiH3] + O → C=CC(C)(O)[SiH3] | -5.2 | 5.9 |
| C=CC(=C)[SiH3] + C=CC=C → C=C([SiH3])C1CC=CCC1 | -35.7 | -21.2 |
| C=CC(=C)[Si](C)(C)C + Cl → C=CC(C)(Cl)[Si](C)(C)C | -13.8 | -3.0 |
| C=CC(=C)[Si](C)(C)C + BrBr → C=C(C(Br)CBr)[Si](C)(C)C | -26.3 | -14.2 |
| C=CC(=C)c1ccc(C(F)(F)F)cc1 + C=CC=C → C=CC1(c2ccc(C(F)(F)F)cc2)CC=CCC1 | -34.6 | -19.0 |
| C=CC(=C)c1ccc(C(F)(F)F)cc1 + O[N+](=O)[O-] → C=CC(=C)c1ccc(C(F)(F)F)c([N+](=O)[O-])c1 + O | -22.0 | -20.3 |